**Bond lengths and angles (calculated, gas phase, atoms numbered as in the SMILES, hydrogens last)**

CC(=O)OCSC(=O)Cc1ccc(Cl)cc1

bond: length (Å)
C1-C2: 1.496
C2=O3: 1.202
C2-O4: 1.355
O4-C5: 1.420
C5-S6: 1.799
S6-C7: 1.782
C7=O8: 1.204
C7-C9: 1.516
C9-C10: 1.509
C10:C11: 1.392
C11:C12: 1.390
C12:C13: 1.387
C13-Cl14: 1.731
C13:C15: 1.389
C15:C16: 1.388
C16:C10: 1.395

angle: value (degrees)
C1-C2-O3: 126.3
C1-C2-O4: 110.8
O3-C2-O4: 123.0
C2-O4-C5: 114.9
O4-C5-S6: 112.6
C5-S6-C7: 98.6
S6-C7-O8: 124.0
S6-C7-C9: 112.6
O8-C7-C9: 123.4
C7-C9-C10: 109.2
C9-C10-C11: 120.8
C9-C10-C16: 120.1
C11-C10-C16: 119.0
C10-C11-C12: 120.9

CS(=O)(=O)CC(O)(O)c1ccc(Cl)cc1

bond: length (Å)
C1-S2: 1.761
S2=O3: 1.443
S2=O4: 1.431
S2-C5: 1.784
C5-C6: 1.534
C6-O7: 1.417
C6-O8: 1.388
C6-C9: 1.518
C9:C10: 1.392
C10:C11: 1.390
C11:C12: 1.388
C12-Cl13: 1.730
C12:C14: 1.389
C14:C15: 1.389
C15:C9: 1.394

angle: value (degrees)
C1-S2-O3: 108.0
C1-S2-O4: 108.1
C1-S2-C5: 106.1
O3-S2-O4: 119.3
O3-S2-C5: 107.5
O4-S2-C5: 107.1
S2-C5-C6: 115.8
C5-C6-O7: 105.6
C5-C6-O8: 112.2
C5-C6-C9: 109.0
O7-C6-O8: 111.2
O7-C6-C9: 110.9
O8-C6-C9: 107.9
C6-C9-C10: 120.9

COC(=O)[C@H]1NCC[C@H]1S(N)(=O)=O

bond: length (Å)
C1-O2: 1.436
O2-C3: 1.329
C3=O4: 1.206
C3-C5: 1.515
C5-N6: 1.450
N6-C7: 1.460
C7-C8: 1.531
C8-C9: 1.543
C9-S10: 1.795
S10-N11: 1.624
S10=O12: 1.428
S10=O13: 1.427
C9-C5: 1.548

angle: value (degrees)
C1-O2-C3: 114.3
O2-C3-O4: 124.7
O2-C3-C5: 110.5
O4-C3-C5: 124.8
C3-C5-N6: 112.6
C3-C5-C9: 115.5
N6-C5-C9: 102.0
C5-N6-C7: 104.1
N6-C7-C8: 102.3
C7-C8-C9: 104.5
C8-C9-S10: 111.9
C8-C9-C5: 103.7
S10-C9-C5: 114.4
C9-S10-N11: 108.1

c1ccc2nc(CC3CCCCCC3)nnc2c1

bond: length (Å)
C1:C2: 1.418
C2:C3: 1.370
C3:C4: 1.414
C4:N5: 1.356
N5:C6: 1.313
C6-C7: 1.494
C7-C8: 1.536
C8-C9: 1.532
C9-C10: 1.528
C10-C11: 1.525
C11-C12: 1.528
C12-C13: 1.530
C13-C14: 1.529
C6:N15: 1.377
N15:N16: 1.294
N16:C17: 1.363
C17:C18: 1.414
C18:C1: 1.369
C17:C4: 1.407
C14-C8: 1.532

angle: value (degrees)
C2-C1-C18: 120.5
C1-C2-C3: 121.1
C2-C3-C4: 119.2
C3-C4-N5: 120.6
C3-C4-C17: 119.5
N5-C4-C17: 119.9
C4-N5-C6: 115.6
N5-C6-C7: 119.8
N5-C6-N15: 125.7
C7-C6-N15: 114.4
C6-C7-C8: 112.5
C7-C8-C9: 111.6
C7-C8-C14: 108.2
C9-C8-C14: 114.2

N=C(CS)C(F)(F)F

bond: length (Å)
N1=C2: 1.262
C2-C3: 1.514
C3-S4: 1.802
C2-C5: 1.519
C5-F6: 1.342
C5-F7: 1.317
C5-F8: 1.342

angle: value (degrees)
N1-C2-C3: 128.6
N1-C2-C5: 117.9
C3-C2-C5: 113.5
C2-C3-S4: 114.4
C2-C5-F6: 109.8
C2-C5-F7: 113.5
C2-C5-F8: 110.0
F6-C5-F7: 108.2
F6-C5-F8: 106.9
F7-C5-F8: 108.2